Computed electron affinities of radicals (isolated molecules, 298.15 K, machine-learned potential, ±1.9 kJ/mol)

{"radical": "[C]#Cc1ccc(C=C)o1", "anion": "[C-]#Cc1ccc(C=C)o1", "electron_affinity_kj_per_mol": 295}
{"radical": "[C]#Cc1ccc(F)o1", "anion": "[C-]#Cc1ccc(F)o1", "electron_affinity_kj_per_mol": 303}
{"radical": "[C]#Cc1ccc(N)o1", "anion": "[C-]#Cc1ccc(N)o1", "electron_affinity_kj_per_mol": 251}
{"radical": "C#Cc1ccc([NH])o1", "anion": "C#Cc1ccc([NH-])o1", "electron_affinity_kj_per_mol": 159}
{"radical": "[C]#Cc1ccc(SC)o1", "anion": "[C-]#Cc1ccc(SC)o1", "electron_affinity_kj_per_mol": 294}